**Geometry and vibrations, computed (isolated molecules, Å, at the energy minimum)**

CC(=O)[C@@H]1CCCC[C@H]1C(C)C, C11H20O:

32
CC(=O)[C@@H]1CCCC[C@H]1C(C)C C11H20O
C -1.2610 -1.7655 2.4482
C -0.0738 -1.4824 1.5667
O 1.0590 -1.7350 1.9181
C -0.3597 -0.8971 0.1955
C -0.2081 -2.0319 -0.8289
C -0.4498 -1.5375 -2.2481
C 0.4780 -0.3757 -2.5772
C 0.3152 0.7508 -1.5630
C 0.5771 0.2717 -0.1345
C 0.5014 1.3974 0.9130
C 1.6446 2.3929 0.7445
C -0.8360 2.1335 0.9283
H -2.0134 -2.3300 1.8963
H -0.9544 -2.3102 3.3358
H -1.7202 -0.8175 2.7357
H -1.3979 -0.5509 0.1687
H -0.8940 -2.8474 -0.5864
H 0.8064 -2.4292 -0.7420
H -0.3083 -2.3553 -2.9561
H -1.4886 -1.2072 -2.3456
H 0.2797 -0.0059 -3.5843
H 1.5138 -0.7269 -2.5640
H -0.7041 1.1429 -1.6348
H 0.9881 1.5728 -1.8100
H 1.5952 -0.1307 -0.0919
H 0.6360 0.9246 1.8905
H 2.6091 1.8850 0.7391
H 1.5502 2.9543 -0.1856
H 1.6473 3.1139 1.5621
H -0.8637 2.8440 1.7546
H -1.6817 1.4558 1.0484
H -0.9866 2.6970 0.0071

Harmonic vibrations (cm^-1): 20, 46, 87, 137, 143, 163, 216, 231, 248, 253, 280, 312, 328, 346, 421, 449, 474, 493, 572, 595, 616, 788, 813, 860, 865, 894, 915, 931, 947, 965, 974, 988, 1023, 1045, 1054, 1075, 1092, 1108, 1124, 1164, 1186, 1201, 1220, 1240, 1274, 1284, 1316, 1333, 1344, 1366, 1367, 1372, 1383, 1390, 1393, 1400, 1409, 1412, 1424, 1470, 1483, 1489, 1492, 1494, 1496, 1505, 1508, 1514, 1518, 1768, 3012, 3017, 3020, 3024, 3025, 3026, 3030, 3032, 3035, 3036, 3071, 3076, 3079, 3084, 3104, 3104, 3106, 3109, 3111, 3160
Zero-point energy: 183.5 kcal/mol
Entropy at 298.15 K (vibrations below 60 cm^-1 counted as 60): 471.7 J/(mol K)
Rotational constants (GHz): 0.929, 0.911, 0.574

CCCOC(=O)/C=C\[SiH3], C6H12O2Si:

21
CCCOC(=O)/C=C\[SiH3] C6H12O2Si
C 0.0215 -2.7350 2.0310
C 1.1735 -2.4356 1.0831
C 1.2277 -0.9863 0.6654
O 0.0317 -0.7081 -0.0895
C -0.0915 0.5530 -0.5122
O 0.7238 1.4223 -0.2944
C -1.3361 0.7706 -1.2760
C -1.6079 1.9877 -1.7641
Si -0.5226 3.5091 -1.5707
H 0.0109 -3.7859 2.3136
H 0.1074 -2.1427 2.9423
H -0.9337 -2.4996 1.5660
H 1.1018 -3.0571 0.1894
H 2.1257 -2.6742 1.5603
H 1.2572 -0.3164 1.5247
H 2.0902 -0.7700 0.0371
H -1.9877 -0.0824 -1.4103
H -2.5350 2.0962 -2.3171
H -1.2574 4.5831 -2.2788
H -0.3803 3.9199 -0.1655
H 0.7807 3.3514 -2.2343

Harmonic vibrations (cm^-1): 28, 66, 83, 101, 163, 179, 247, 274, 303, 323, 347, 452, 499, 576, 649, 685, 720, 767, 817, 842, 899, 923, 927, 955, 968, 994, 996, 1015, 1094, 1138, 1166, 1182, 1268, 1282, 1314, 1380, 1396, 1420, 1433, 1488, 1505, 1517, 1519, 1640, 1756, 2223, 2272, 2279, 3043, 3047, 3060, 3088, 3114, 3120, 3131, 3147, 3190
Zero-point energy: 105.8 kcal/mol
Entropy at 298.15 K (vibrations below 60 cm^-1 counted as 60): 433.9 J/(mol K)
Rotational constants (GHz): 4.264, 0.543, 0.505

C=C[C@@H](S/C=C/S(C)(=O)=O)c1ccc(C#N)cc1, C13H13NO2S2:

31
C=C[C@@H](S/C=C/S(C)(=O)=O)c1ccc(C#N)cc1 C13H13NO2S2
C -1.0521 1.0711 2.2128
C -0.1278 1.0556 1.2535
C 0.4139 -0.2068 0.6635
S -0.0780 -0.3780 -1.1004
C -1.8026 -0.3738 -0.9326
C -2.6572 -0.6012 -1.9347
S -4.3708 -0.6099 -1.5851
C -4.9632 0.8673 -2.3516
O -4.5412 -0.4633 -0.1677
O -4.9549 -1.7203 -2.2768
C 1.9203 -0.2697 0.6972
C 2.6910 0.6757 0.0176
C 4.0751 0.6264 0.0716
C 4.7033 -0.3768 0.8124
C 6.1355 -0.4289 0.8746
N 7.2918 -0.4694 0.9255
C 3.9420 -1.3274 1.4921
C 2.5570 -1.2696 1.4288
H -1.4558 0.1538 2.6212
H -1.4261 2.0010 2.6144
H 0.2621 1.9822 0.8489
H 0.0076 -1.0669 1.1951
H -2.1982 -0.1672 0.0560
H -2.3771 -0.8338 -2.9527
H -4.7495 0.8248 -3.4159
H -6.0381 0.8827 -2.1835
H -4.4881 1.7241 -1.8837
H 2.2072 1.4497 -0.5630
H 4.6725 1.3567 -0.4541
H 4.4350 -2.1013 2.0617
H 1.9664 -2.0071 1.9547

Harmonic vibrations (cm^-1): 20, 21, 32, 42, 65, 81, 101, 114, 133, 185, 194, 202, 222, 245, 269, 304, 314, 324, 360, 383, 406, 435, 474, 497, 508, 529, 549, 564, 631, 653, 735, 748, 752, 778, 793, 833, 843, 854, 865, 875, 952, 963, 965, 976, 979, 982, 990, 1009, 1040, 1124, 1149, 1166, 1198, 1201, 1208, 1222, 1243, 1284, 1298, 1321, 1325, 1352, 1358, 1376, 1442, 1461, 1463, 1463, 1546, 1613, 1616, 1659, 1682, 2282, 3060, 3078, 3147, 3165, 3166, 3166, 3177, 3187, 3188, 3199, 3211, 3212, 3244
Zero-point energy: 145.9 kcal/mol
Entropy at 298.15 K (vibrations below 60 cm^-1 counted as 60): 588.0 J/(mol K)
Rotational constants (GHz): 1.149, 0.115, 0.112